## Geometry (calculated, isolated molecules, Å, at the energy minimum)

### C(=N/[C@H]1CCCc2ccccc21)/[C@]12NNC[C@H]1CCOCO2, C17H23N3O2

Rotational constants (GHz): 0.523, 0.192, 0.153

45
C(=N/[C@H]1CCCc2ccccc21)/[C@]12NNC[C@H]1CCOCO2 C17H23N3O2
N 2.1917 0.6202 0.4693
H 0.5452 3.1620 1.6932
H -0.4253 4.5850 0.0204
C -3.6068 -1.4505 -1.3035
H 2.5880 0.4813 2.3833
C -1.5151 -3.2356 -0.7723
C 0.3357 4.3412 -0.7326
H -4.4119 -0.7564 -1.5002
N 2.9286 1.0424 1.6137
C 0.6577 -2.4962 0.9352
O 0.4929 1.3838 -0.8532
H -2.7395 -4.6873 -1.7606
C 1.3336 2.7871 1.0365
H -0.3052 -4.9036 -1.3309
H 0.1176 -2.8970 1.7968
C -1.4147 -1.9013 -0.3659
N -0.5445 -0.4503 1.3733
H -1.2165 2.3661 -0.2512
C -2.4682 -1.0249 -0.6357
H -4.5853 -3.1221 -2.2390
C -0.0540 0.7180 1.4341
C -0.6020 2.2217 -1.1497
H 1.6000 -2.0765 1.2875
H -0.7643 -4.8721 0.3577
C 2.6070 2.4647 1.8488
H 2.7126 0.9070 -0.3546
C -0.4299 -4.2420 -0.4721
H 1.3591 -3.1535 -0.9823
H 2.4890 2.6469 2.9158
C -0.1628 -1.3763 0.3095
C 1.5914 3.8312 -0.0440
C -3.7053 -2.7763 -1.7149
C 0.9455 1.3941 0.4808
H 0.5566 5.2450 -1.2954
O -0.2112 3.4424 -1.6823
H -1.1737 1.7191 -1.9237
C 0.8924 -3.5898 -0.0954
H 2.0779 4.6875 0.4300
H -0.3780 1.3265 2.2797
H 2.2847 3.4455 -0.7948
H 3.4348 3.0794 1.4932
H -2.3957 0.0012 -0.3004
H 1.5812 -4.3405 0.2925
H 0.4524 -0.8938 -0.4507
C -2.6657 -3.6533 -1.4459

### C(=N/[C@H]1CCCc2ncnnc21)/c1nn[nH]n1, C9H10N8

Rotational constants (GHz): 0.846, 0.352, 0.291

27
C(=N/[C@H]1CCCc2ncnnc21)/c1nn[nH]n1 C9H10N8
C -0.9306 -0.0399 1.8881
H -0.5103 1.4995 3.2547
C 1.1612 1.6587 0.9778
C -2.7945 -1.1957 1.3853
C -0.6933 0.0460 0.5035
N 0.2102 -0.8495 -4.0297
C 1.3413 0.9397 2.3072
C 0.5467 0.7211 -0.0525
H 0.5232 -2.7333 -4.7656
N -2.0060 -0.6769 2.3299
N 0.1997 1.4830 -1.2436
H 0.5057 2.5244 1.0980
C 0.1587 0.9273 -2.3853
N -2.6166 -1.1300 0.0722
H 2.1123 2.0250 0.5932
N 0.5845 -2.1112 -3.9777
H -0.1396 1.5460 -3.2270
H 1.9000 1.5583 3.0082
N 0.9558 -1.4679 -2.0237
C -0.0182 0.5906 2.8977
H 1.9232 0.0273 2.1531
H 0.0575 -0.0782 3.7540
N 1.0359 -2.5103 -2.8030
N -1.5354 -0.4904 -0.3700
H 1.2584 -0.0781 -0.2768
C 0.4473 -0.4590 -2.7800
H -3.6774 -1.7264 1.7122

### C(=N/[C@H]1CCNC1)/[C@@H]1CC[C@@H]2CCSC[C@@H]2C1, C14H24N2S

Rotational constants (GHz): 0.832, 0.226, 0.194

41
C(=N/[C@H]1CCNC1)/[C@@H]1CC[C@@H]2CCSC[C@@H]2C1 C14H24N2S
C -1.5929 -1.6457 -1.4729
H -2.4944 0.3607 -1.5590
H 3.0311 -1.1963 0.4035
H 1.2433 0.2805 2.3859
H -0.4251 -1.0363 1.5958
H -2.1728 -3.6557 -0.9060
H 3.2856 1.2638 0.3591
C 1.1009 0.3338 -0.9352
C 2.3691 1.4329 0.9369
C 2.5976 2.6922 1.7748
C -3.7767 -2.6126 -2.0034
C -0.0894 2.0074 0.5602
H 0.2616 0.4425 -1.6252
H -0.4528 1.2580 1.2625
H 2.9296 3.5006 1.1200
H 2.9754 0.0832 2.5019
C 0.9649 -0.9748 -0.1346
H 2.0041 0.2467 -1.5467
N -1.5015 -1.4594 -0.0327
C -2.6132 -0.6252 -2.0051
H -1.8554 -3.4695 -2.6302
C -0.3929 -1.1558 0.5120
H 1.9245 -1.9555 1.5342
H 3.4031 2.4990 2.4892
H -0.6327 -1.5723 -1.9869
H -4.4683 -3.1956 -1.4005
C 2.0745 -1.0672 0.9171
H 1.0194 2.4186 3.2453
H -4.0325 -2.7729 -3.0513
H 1.5865 4.0757 3.0905
S 0.0110 3.5953 1.4162
C 2.1537 0.1830 1.7893
H 1.0951 -1.7997 -0.8395
H 1.5116 2.4199 -0.7569
C 1.2343 1.6019 -0.0850
C 1.3660 3.1676 2.5317
H -4.0608 -1.0903 -0.7028
N -3.9258 -1.1838 -1.7024
C -2.2923 -2.9875 -1.7562
H -2.5059 -0.5354 -3.0890
H -0.8576 2.1281 -0.2044

### C(=N\[C@H]1CCNC1)/[C@H]1CC[C@H]2CCSC[C@@H]2C1, C14H24N2S

Rotational constants (GHz): 0.735, 0.216, 0.200

41
C(=N\[C@H]1CCNC1)/[C@H]1CC[C@H]2CCSC[C@@H]2C1 C14H24N2S
H -1.0837 -0.4829 -2.4434
C -3.0754 2.8852 -0.3488
C 1.5969 -2.6783 1.6936
C 0.8451 -1.7628 0.7357
H -0.3973 -2.1045 -2.3901
C 3.8930 -1.7078 0.6427
H -3.7100 2.3295 -1.0357
C -1.0788 2.8982 0.9719
H 2.8501 0.1197 0.2352
C -1.1104 4.0567 -0.0580
H -2.7938 1.5853 1.4088
H -0.3348 -3.3560 -0.0910
C -0.5242 -1.1799 -1.8199
H -3.7064 3.5262 0.2715
H 1.7886 -3.6425 1.2142
S 3.1609 -1.9880 2.2694
H 1.4158 -0.4590 -2.4148
H -1.6756 3.1222 -1.7619
H 0.7225 0.3852 -1.0401
H 4.8519 -1.2249 0.8261
H -1.0720 -2.5791 1.3014
C -1.3265 -1.5068 -0.5639
N -2.1179 3.7170 -1.0711
H 1.8240 -2.4544 -1.0279
H -1.4104 4.9837 0.4313
C -2.2329 1.9712 0.5493
H 1.0045 -2.8668 2.5897
C 0.8480 -0.6014 -1.4923
H 3.5200 -0.6648 -1.1920
H 0.6768 -0.8052 1.2437
C 3.0053 -0.8504 -0.2447
C -0.5054 -2.3859 0.3856
H -2.3185 -0.4916 1.1312
H -0.1357 2.3545 0.9546
C 1.6485 -1.4846 -0.5390
H 4.0897 -2.6739 0.1727
H -0.1473 4.2294 -0.5323
N -1.7032 0.8908 -0.2673
H -1.2356 3.2636 1.9860
C -1.8258 -0.2925 0.1680
H -2.2200 -2.0747 -0.8482

### C(=N\[C@H]1CCNC1)/c1cccc(CCc2ccccc2)c1, C19H22N2

Rotational constants (GHz): 0.418, 0.238, 0.174

43
C(=N\[C@H]1CCNC1)/c1cccc(CCc2ccccc2)c1 C19H22N2
C -0.8350 1.1083 2.5388
C 3.9902 0.7144 1.1718
C -0.5299 -0.2492 2.6152
C -2.4694 -0.8000 1.2952
C 3.1742 1.6594 1.7822
H 0.3585 -0.5631 3.1483
H 0.7371 1.6778 3.8654
C -0.0417 -1.6357 -2.7168
C 3.4949 -0.0599 0.1280
H 4.1208 -0.8073 -0.3429
H 1.5473 3.6130 2.5258
H 2.3350 -1.4711 -1.8084
H 0.7761 -2.2811 -3.0583
H -0.4989 2.9094 3.6399
C -1.9772 1.4957 1.8364
H 0.3656 1.2068 -0.0584
H -2.1893 -2.0530 -4.5902
C -1.3403 -1.1987 2.0003
H -2.2289 2.5472 1.7678
H -3.0970 -1.5347 0.8103
C -2.4376 -1.6894 -2.6166
C 1.8604 1.8587 1.3481
C -1.2056 -2.4551 -2.1356
C 1.6390 -0.7493 -1.3621
H 0.2979 3.3119 1.3251
C 1.3809 1.0875 0.2955
C -0.6945 -0.8638 -3.8984
H -1.2028 -3.4584 -2.5661
H -2.5890 -0.8053 -1.9949
H -0.6257 0.2026 -3.6838
H -1.1276 -2.5375 -1.0524
C 0.9539 2.8297 2.0518
C 2.1834 0.1184 -0.3084
C 0.0850 2.1440 3.1250
N 0.4196 -0.6953 -1.7157
H -3.6666 0.8711 0.6729
H -1.0848 -2.2471 2.0674
N -2.1081 -1.2522 -3.9754
H 5.0070 0.5777 1.5119
H -3.3538 -2.2765 -2.6123
H 3.5592 2.2526 2.6025
H -0.1940 -1.0545 -4.8458
C -2.7882 0.5522 1.2168

### C(=N/[C@H]1CCNC[C@@H](Cc2nnon2)C1)/n1cncn1, C11H16N8O

Rotational constants (GHz): 0.450, 0.312, 0.206

36
C(=N/[C@H]1CCNC[C@@H](Cc2nnon2)C1)/n1cncn1 C11H16N8O
H 1.5010 0.5656 -2.9598
C -0.3530 -0.2912 -0.9577
H 3.3412 -3.1440 2.0786
C -2.3546 -0.4701 1.3759
H 1.2036 3.0584 -2.7651
C 0.6955 2.3593 -2.0991
H -3.2480 1.1244 0.3431
C 1.1204 0.1231 -0.9036
H -0.4735 -1.1546 -0.3032
C -2.5793 0.2921 0.1215
H 2.9042 -2.6685 -0.2463
O -2.0455 -1.0020 3.3893
H 0.6241 2.8554 -1.1281
C -1.6714 1.8032 -1.6246
H -2.0420 2.7231 -1.1631
H 1.2870 0.5919 0.0681
C -1.2815 0.8310 -0.4974
C 1.5395 1.0912 -2.0011
C 2.5944 -2.3975 2.2878
H -0.7651 1.3892 0.2889
N -0.6550 2.1437 -2.6037
N 1.9435 -1.0749 -1.0476
C 1.2311 -1.0858 3.1618
N 1.9965 -1.6719 1.3098
H -3.0828 -0.3637 -0.5903
H -0.6317 1.4507 -3.3378
H -2.5109 1.3759 -2.1787
N 1.1008 -0.8162 1.8787
N -2.2873 0.0493 2.5645
C 2.2825 -1.7959 -0.0731
N 2.1424 -2.0533 3.4682
N -1.9782 -2.1597 2.6224
N -2.1639 -1.8423 1.4242
H 2.5856 1.3618 -1.8385
H -0.6128 -0.6230 -1.9677
H 0.6432 -0.5746 3.9038